Conformers of N#Cc1ccc(/C=C\C(O)O)cc1 (calculated, isolated molecules, atoms numbered as in the SMILES, hydrogens last, ±0.004 eV)

conformer: shape | energy above the lowest (eV)
1: C5-C6-C7-C8 35°; C7-C8-C9-O10 -88°; C8-C9-O10-H19 -53°; C8-C9-O11-H20 -177° | 0.000
2: C5-C6-C7-C8 -145°; C7-C8-C9-O10 -100°; C8-C9-O10-H19 -165°; C8-C9-O11-H20 -82° | 0.115
3: C5-C6-C7-C8 -138°; C7-C8-C9-O10 41°; C8-C9-O10-H19 -55°; C8-C9-O11-H20 -171° | 0.122
4: C5-C6-C7-C8 -33°; C7-C8-C9-O10 -43°; C8-C9-O10-H19 179°; C8-C9-O11-H20 60° | 0.147